Computed effects of one substituent (isolated molecules, 298.15 K, ±0.6 kcal/mol)

Bond dissociation enthalpy

substituent      molecule                        product                                 bond dissociation enthalpy (kcal/mol)
tert-butyl       CSc1ccc2ccc(C(C)(C)C)cc2n1      CSc1[c]cc2ccc(C(C)(C)C)cc2n1 + [H]      113.6
methoxycarbonyl  COC(=O)c1ccc2ccc(SC)nc2c1       COC(=O)c1ccc2c[c]c(SC)nc2c1 + [H]       113.6
isopropyl        CSc1ccc2ccc(C(C)C)cc2n1         CSc1[c]cc2ccc(C(C)C)cc2n1 + [H]         113.6
methyl           CSc1ccc2ccc(C)cc2n1             CSc1[c]cc2ccc(C)cc2n1 + [H]             113.6
ethyl            CCc1ccc2ccc(SC)nc2c1            CCc1ccc2c[c]c(SC)nc2c1 + [H]            113.6
hydroxymethyl    CSc1ccc2ccc(CO)cc2n1            CSc1[c]cc2ccc(CO)cc2n1 + [H]            113.6
ethynyl          C#Cc1ccc2ccc(SC)nc2c1           C#Cc1ccc2c[c]c(SC)nc2c1 + [H]           113.7
formyl           CSc1ccc2ccc(C=O)cc2n1           CSc1[c]cc2ccc(C=O)cc2n1 + [H]           113.7
acetamido        CSc1ccc2ccc(NC(C)=O)cc2n1       CSc1[c]cc2ccc(NC(C)=O)cc2n1 + [H]       113.8
cyano            CSc1ccc2ccc(C#N)cc2n1           CSc1[c]cc2ccc(C#N)cc2n1 + [H]           113.8
nitro            CSc1ccc2ccc([N+](=O)[O-])cc2n1  CSc1[c]cc2ccc([N+](=O)[O-])cc2n1 + [H]  113.8
hydroxy          CSc1ccc2ccc(O)cc2n1             CSc1[c]cc2ccc(O)cc2n1 + [H]             113.9

substituent     molecule              product                        bond dissociation enthalpy (kcal/mol)
H               C=C=CCC(=C)C          C=C=C[CH]C(=C)C + [H]          79.7
silyl           C=C(C)CC=C=C[SiH3]    C=C(C)[CH]C=C=C[SiH3] + [H]    79.9
acetyl          C=C(C)CC=C=CC(C)=O    C=C(C)[CH]C=C=CC(C)=O + [H]    79.9
vinyl           C=CC=C=CCC(=C)C       C=CC=C=C[CH]C(=C)C + [H]       80.0
methylsulfinyl  C=C(C)CC=C=CS(C)=O    C=C(C)[CH]C=C=CS(C)=O + [H]    80.1
isopropenyl     C=C(C)C=C=CCC(=C)C    C=C(C)[CH]C=C=CC(=C)C + [H]    80.1
4-pyridyl       C=C(C)CC=C=Cc1ccncc1  C=C(C)[CH]C=C=Cc1ccncc1 + [H]  80.2

Proton affinity

substituent     molecule                         product                              proton affinity (kcal/mol)
nitro           O=[N+]([O-])c1cnc(Cc2ccccc2)cn1  O=[N+]([O-])c1c[nH+]c(Cc2ccccc2)cn1  209.0
methylsulfonyl  CS(=O)(=O)c1cnc(Cc2ccccc2)cn1    CS(=O)(=O)c1c[nH+]c(Cc2ccccc2)cn1    214.6
acetyl          CC(=O)c1cnc(Cc2ccccc2)cn1        CC(=O)c1c[nH+]c(Cc2ccccc2)cn1        219.4
carbamoyl       NC(=O)c1cnc(Cc2ccccc2)cn1        NC(=O)c1c[nH+]c(Cc2ccccc2)cn1        219.7
H               c1ccc(Cc2cnccn2)cc1              c1ccc(Cc2cncc[nH+]2)cc1              220.9
hydroxy         Oc1cnc(Cc2ccccc2)cn1             Oc1c[nH+]c(Cc2ccccc2)cn1             221.5
vinyl           C=Cc1cnc(Cc2ccccc2)cn1           C=Cc1c[nH+]c(Cc2ccccc2)cn1           224.0
ethyl           CCc1cnc(Cc2ccccc2)cn1            CCc1c[nH+]c(Cc2ccccc2)cn1            224.9
isopropyl       CC(C)c1cnc(Cc2ccccc2)cn1         CC(C)c1c[nH+]c(Cc2ccccc2)cn1         225.5
tert-butyl      CC(C)(C)c1cnc(Cc2ccccc2)cn1      CC(C)(C)c1c[nH+]c(Cc2ccccc2)cn1      226.6
acetamido       CC(=O)Nc1cnc(Cc2ccccc2)cn1       CC(=O)Nc1c[nH+]c(Cc2ccccc2)cn1       226.8
aminomethyl     NCc1cnc(Cc2ccccc2)cn1            NCc1c[nH+]c(Cc2ccccc2)cn1            227.2